Proton affinities, computed (gas phase, 298.15 K, ±0.02 eV):

CC(C)c1coc(N)c1

ion formed            atom  proton affinity (eV)
CC(C)c1coc([NH3+])c1  N     8.921

CS(=O)(=O)c1cc([N+](=O)[O-])[nH]n1

ion formed                              atom  proton affinity (eV)
CS(=O)(=O)c1cc([N+](=O)[O-])[nH][nH+]1  N     8.335
CS(=O)(=[OH+])c1cc([N+](=O)[O-])[nH]n1  O     8.181

CC(=O)Nc1cnc2cn(P(C)C[N+](=O)[O-])nc2n1

ion formed                                   atom  proton affinity (eV)
CC(=O)Nc1cnc2cn(P(C)C[N+](=O)[O-])nc2[nH+]1  N     9.852
CC(=O)Nc1cnc2cn(P(C)C[N+](=O)[O-])[nH+]c2n1  N     9.623
CC(=[OH+])Nc1cnc2cn(P(C)C[N+](=O)[O-])nc2n1  O     9.566
CC(=O)Nc1c[nH+]c2cn(P(C)C[N+](=O)[O-])nc2n1  N     9.515
CC(=O)Nc1cnc2cn([PH+](C)C[N+](=O)[O-])nc2n1  P     8.887

NC(=O)c1ccc(Br)cc1

ion formed              atom  proton affinity (eV)
NC(=[OH+])c1ccc(Br)cc1  O     9.117

CC(C)(C)CC(=O)c1cccc(C(=O)O)c1

ion formed                          atom  proton affinity (eV)
CC(C)(C)CC(=[OH+])c1cccc(C(=O)O)c1  O     9.013
CC(C)(C)CC(=O)c1cccc(C(O)=[OH+])c1  O     8.545

C1Cc2[nH]nnc21

ion formed          atom  proton affinity (eV)
C1Cc2[nH+]n[nH]c21  N     9.534
C1Cc2[nH][nH+]nc21  N     9.067

C#Cc1cc(C=C)ccn1

ion formed            atom  proton affinity (eV)
C#Cc1cc(C=C)cc[nH+]1  N     9.829

C1NC2SCCC2CO1

ion formed          atom  proton affinity (eV)
C1[NH2+]C2SCCC2CO1  N     9.658
C1NC2[SH+]CCC2CO1   S     8.754